Calculated geometry (isolated molecules, Å, at the energy minimum)

17
C5H8O3S
H -1.25 2.14 -0.60
O 2.18 -0.42 -0.30
S -0.33 -0.88 2.56
H 1.04 -2.41 1.60
H -0.22 1.79 1.59
C 1.50 -0.95 0.54
O 1.68 -2.23 0.89
C 0.41 -0.20 1.28
H -0.31 -1.61 -1.76
O -0.75 -1.09 -1.09
C -0.74 0.28 -1.50
C -1.05 1.12 -0.28
C 0.09 1.16 0.75
H -1.51 0.44 -2.26
H 0.23 0.54 -1.91
H -1.96 0.74 0.19
H 0.98 1.58 0.29

Structure: O=C(O)C(=S)CCCO